Computed tautomeric equilibria (gas phase, 298.15 K, ±0.014 to 0.03 eV)

| tautomer A | tautomer B | ΔH (A to B) (eV) | ΔG (A to B) (eV) |
| --- | --- | --- | --- |
| CC(=O)OC(C#N)Cc1ccc(N)cc1 | C=C(O)OC(C#N)Cc1ccc(N)cc1 | 1.155 | 1.185 |
| Cc1cccnc1N | Cc1ccc[nH]c1=N | 0.556 | 0.559 |
| CC(=O)NCSCc1ccc(Cl)cc1 | CC(O)=NCSCc1ccc(Cl)cc1 | 0.550 | 0.572 |
| CC(=O)NCSCc1ccc(Cl)cc1 | C=C(O)NCSCc1ccc(Cl)cc1 | 1.091 | 1.111 |
| C=C(O)CC#CC | CC#CC=C(C)O | -0.371 | -0.370 |
| C=C(O)CC#CC | CC#CCC(C)=O | -0.490 | -0.517 |
| COC(=O)c1c[nH]c2cc(C(N)=O)ccc12 | COC(O)=C1C=Nc2cc(C(N)=O)ccc21 | 1.305 | 1.286 |
| COC(=O)c1c[nH]c2cc(C(N)=O)ccc12 | COC(=O)c1c[nH]c2cc(C(=N)O)ccc12 | 0.502 | 0.513 |
| COC(=O)c1c[nH]c2cc(C(N)=O)ccc12 | COC(O)=C1C=Nc2cc(C(=N)O)ccc21 | 1.827 | 1.830 |
| COC(=O)c1c[nH]c2cc(C(N)=O)ccc12 | COC(=O)C1C=Nc2cc(C(N)=O)ccc21 | 0.748 | 0.740 |
| CC(=O)NCCCC(=O)O | C=C(O)NCCC=C(O)O | 2.085 | 2.138 |
| CC(=O)NCCCC(=O)O | CC(O)=NCCC=C(O)O | 1.451 | 1.485 |
| CC(=O)NCCCC(=O)O | C=C(O)NCCCC(=O)O | 1.091 | 1.175 |
| CC(=O)NCCCC(=O)O | CC(=O)NCCC=C(O)O | 0.898 | 0.936 |